Bond dissociation enthalpies, calculated (gas phase, 298.15 K, from a machine-learned potential, ±0.4 kcal/mol)

CC#CCCCBr:

bond  radicals formed                      bond dissociation enthalpy (kcal/mol)
C-C   methyl radical ([CH3]) + [C]#CCCCBr  125.3
C-C   [C]#CC + [CH2]CCBr                   125.1
C-H   CC#CCC[CH]Br + hydrogen atom ([H])   99.4
C-H   CC#CC[CH]CBr + hydrogen atom ([H])   97.1
C-C   [CH2]CC#CC + [CH2]Br                 91.4
C-H   [CH2]C#CCCCBr + hydrogen atom ([H])  90.9
C-H   CC#C[CH]CCBr + hydrogen atom ([H])   89.7
C-C   [CH2]C#CC + [CH2]CBr                 76.7
C-Br  [CH2]CCC#CC + bromine atom ([Br])    72.0

C1CNC2CC2C1:

bond  radicals formed                       bond dissociation enthalpy (kcal/mol)
C-H   [CH]1C2CCCNC12 + hydrogen atom ([H])  108.4
C-H   C1CNC2C[C]2C1 + hydrogen atom ([H])   105.1
C-H   [CH]1CNC2CC2C1 + hydrogen atom ([H])  99.4
C-H   C1CN[C]2CC2C1 + hydrogen atom ([H])   99.3
C-H   [CH]1CCNC2CC12 + hydrogen atom ([H])  95.0
C-H   [CH]1CCC2CC2N1 + hydrogen atom ([H])  91.4
N-H   C1C[N]C2CC2C1 + hydrogen atom ([H])   90.4